Bond lengths and angles of O=C(O)c1ccc2ccc(S)cc2n1, calculated (isolated molecules, atoms numbered as in the SMILES, hydrogens last)

bond: length (Å)
- O1=C2: 1.201
- C2-O3: 1.334
- C2-C4: 1.506
- C4:C5: 1.408
- C5:C6: 1.369
- C6:C7: 1.412
- C7:C8: 1.416
- C8:C9: 1.367
- C9:C10: 1.420
- C10-S11: 1.758
- C10:C12: 1.373
- C12:C13: 1.413
- C13:N14: 1.360
- N14:C4: 1.316
- C13:C7: 1.417

angle: value (degrees)
- O1-C2-O3: 123.3
- O1-C2-C4: 122.9
- O3-C2-C4: 113.8
- C2-C4-C5: 119.7
- C2-C4-N14: 115.7
- C5-C4-N14: 124.6
- C4-C5-C6: 117.9
- C5-C6-C7: 119.5
- C6-C7-C8: 123.1
- C6-C7-C13: 118.2
- C8-C7-C13: 118.6
- C7-C8-C9: 120.7
- C8-C9-C10: 120.5
- C9-C10-S11: 116.4